Reaction enthalpies from bond strengths, calculated (gas phase, 298.15 K, bond dissociation enthalpies in kJ/mol, machine-learned potential, ±2 kJ/mol)

CCCOCC(C)(C)C + F → CC(C)(C)COCF + CC
Broken: C-C in CCCOCC(C)(C)C 361.2, F-H in F 570.3
Formed: C-F in CC(C)(C)COCF 484.8, C-H in CC 422.8
ΔH = 931.5 - 907.6 = 23.9 kJ/mol

COP(=O)(O)OCC(C)(C)C + O → CC(C)(C)COP(=O)(O)O + CO
Broken: P-O in COP(=O)(O)OCC(C)(C)C 471.6, O-H in O 496.4
Formed: P-O in CC(C)(C)COP(=O)(O)O 516.7, O-H in CO 438.1
ΔH = 968.0 - 954.8 = 13.2 kJ/mol